# Isomers (calculated, isolated molecules, 298.15 K)

## C12H26N3O4PS3 (±0.3 kcal/mol)

isomer: enthalpy above the lowest of these (kcal/mol)
- CO[C@@H]1C[C@@H](S(=O)(=O)[C@]2([P@@](C)CS)CN[C@H](NN)C[C@H]2OC)S1: 2.1
- CO[C@@H]1C[C@H](S(=O)(=O)[C@@]2([P@](C)CS)CN[C@@H](NN)C[C@H]2OC)S1: 1.8
- CO[C@@H]1C[C@H](S(=O)(=O)[C@@]2([P@](C)CS)CN[C@H](NN)C[C@H]2OC)S1: 0.3
- CO[C@@H]1C[C@@H](S(=O)(=O)[C@@]2([P@](C)CS)CN[C@@H](NN)C[C@H]2OC)S1: 0.0

## C10H6OS (±0.5 kcal/mol)

- C#Cc1ccc(-c2ccco2)s1: 0.3
- C#Cc1ccc(-c2cccs2)o1: 0.0

## C8H15NOS (±0.5 kcal/mol)

- CS[C@@H]1C(=O)N[C@H]1C(C)(C)C: 14.5
- CC(C)[C@@H]1CCN(S)C(=O)C1: 11.4
- CC[C@@H]1CCN(SC)C(=O)C1: 10.3
- CC(C)(C)[C@@H]1CC(=O)N(S)C1: 8.6
- CSN1C[C@@H](C(C)C)CC1=O: 8.0
- CCN1CC[C@@H](SC)CC1=O: 3.8
- CC(C)N1CC[C@@H](S)CC1=O: 0.8
- CC(C)(C)N1C[C@@H](S)CC1=O: 0.0

## C11H11BrO (±0.2 kcal/mol)

- C=CO[C@@H](Br)/C=C\c1ccccc1: 1.0
- C=CO[C@@H](Br)/C=C/c1ccccc1: 0.0